Reaction enthalpies from bond strengths (calculated, isolated molecules, 298.15 K, bond dissociation enthalpies in kJ/mol, ±2 kJ/mol):

CC(C)(C)CNC(=O)NCCO + hydrogen sulfide (S) -> CC(C)(C)S + CNC(=O)NCCO
Broken: C-C in CC(C)(C)CNC(=O)NCCO 341, S-H in hydrogen sulfide (S) 380
Formed: C-S in CC(C)(C)S 305, C-H in CNC(=O)NCCO 392
ΔH = 721 - 697 = 24 kJ/mol